# Geometry and vibrations (computed, gas phase, Å, at the energy minimum)

## COc1ccc([C@H]2C=C[C@H](P(C)C)C=C2)cc1, C15H19OP

36
COc1ccc([C@H]2C=C[C@H](P(C)C)C=C2)cc1 C15H19OP
C -6.226 -0.695 0.649
O -5.084 -1.101 1.377
C -3.878 -0.676 0.912
C -3.702 0.105 -0.224
C -2.410 0.479 -0.603
C -1.297 0.090 0.126
C 0.106 0.491 -0.286
C 0.778 1.281 0.804
C 2.011 1.034 1.250
C 2.897 -0.024 0.672
P 4.330 0.851 -0.173
C 5.158 -0.570 -0.997
C 3.466 1.573 -1.621
C 2.146 -0.964 -0.210
C 0.914 -0.723 -0.662
C -1.496 -0.698 1.265
C -2.765 -1.078 1.657
H -6.317 0.392 0.633
H -6.197 -1.071 -0.375
H -7.078 -1.122 1.167
H -4.543 0.429 -0.817
H -2.281 1.089 -1.489
H 0.004 1.132 -1.171
H 0.195 2.077 1.252
H 2.427 1.644 2.043
H 3.383 -0.578 1.482
H 4.500 -1.096 -1.689
H 6.019 -0.196 -1.550
H 5.524 -1.269 -0.246
H 4.212 1.997 -2.293
H 2.877 0.830 -2.160
H 2.812 2.378 -1.289
H 2.647 -1.877 -0.506
H 0.430 -1.440 -1.314
H -0.639 -1.011 1.848
H -2.925 -1.684 2.537

Harmonic vibrations (cm^-1): 21, 23, 48, 62, 89, 94, 151, 177, 187, 195, 222, 234, 252, 273, 287, 316, 332, 398, 413, 426, 458, 464, 552, 553, 584, 593, 644, 658, 690, 727, 734, 754, 773, 805, 823, 832, 846, 868, 885, 905, 913, 932, 944, 967, 979, 988, 992, 1001, 1020, 1031, 1084, 1108, 1125, 1171, 1183, 1185, 1193, 1213, 1216, 1225, 1258, 1291, 1311, 1325, 1326, 1336, 1349, 1360, 1399, 1436, 1454, 1463, 1468, 1479, 1480, 1482, 1506, 1518, 1551, 1630, 1663, 1670, 1718, 2985, 3014, 3020, 3026, 3029, 3087, 3115, 3118, 3121, 3127, 3154, 3155, 3157, 3168, 3175, 3175, 3177, 3204, 3218
Zero-point energy: 792.6 kJ/mol
Entropy at 298.15 K (vibrations below 60 cm^-1 counted as 60): 556.1 J/(mol K)
Rotational constants (GHz): 1.609, 0.156, 0.153

## O=[N+]([O-])c1ccc(C#CCC2CC2)cc1, C12H11NO2

26
O=[N+]([O-])c1ccc(C#CCC2CC2)cc1 C12H11NO2
O -5.115 -3.046 -0.243
N -3.966 -3.311 0.081
O -3.587 -4.405 0.473
C -2.970 -2.238 -0.008
C -1.656 -2.515 0.339
C -0.719 -1.498 0.253
C -1.095 -0.219 -0.175
C -0.124 0.826 -0.260
C 0.695 1.711 -0.333
C 1.704 2.765 -0.412
C 3.089 2.315 0.010
C 3.574 0.929 -0.292
C 3.272 1.333 1.127
C -2.430 0.027 -0.518
C -3.375 -0.983 -0.436
H -1.388 -3.507 0.667
H 0.311 -1.686 0.517
H 1.384 3.600 0.215
H 1.737 3.137 -1.439
H 3.827 3.102 -0.057
H 4.606 0.805 -0.580
H 2.876 0.255 -0.768
H 2.379 0.922 1.574
H 4.099 1.483 1.803
H -2.719 1.014 -0.847
H -4.408 -0.816 -0.695

Harmonic vibrations (cm^-1): 8, 36, 46, 54, 92, 111, 169, 249, 291, 294, 329, 336, 403, 416, 480, 506, 525, 545, 620, 647, 697, 739, 766, 771, 804, 811, 849, 866, 874, 875, 964, 987, 997, 1013, 1021, 1035, 1054, 1084, 1118, 1121, 1133, 1140, 1195, 1204, 1239, 1256, 1285, 1311, 1336, 1359, 1384, 1409, 1431, 1469, 1481, 1518, 1533, 1580, 1645, 1646, 2298, 3034, 3070, 3145, 3148, 3171, 3204, 3209, 3233, 3236, 3236, 3244
Zero-point energy: 534.7 kJ/mol
Entropy at 298.15 K (vibrations below 60 cm^-1 counted as 60): 490.6 J/(mol K)
Rotational constants (GHz): 2.044, 0.211, 0.195

## CCO[C@@H]1CS[C@@H]2CC[C@@H](F)[C@@]12OCc1nnon1, C11H16FN3O3S

35
CCO[C@@H]1CS[C@@H]2CC[C@@H](F)[C@@]12OCc1nnon1 C11H16FN3O3S
C -2.170 1.368 2.945
C -2.121 0.491 1.719
O -1.003 -0.377 1.843
C -0.870 -1.264 0.758
C -0.011 -2.449 1.215
S 0.659 -3.267 -0.282
C 0.006 -1.962 -1.354
C 0.733 -1.438 -2.579
C 0.042 -0.062 -2.786
C -0.711 0.266 -1.482
F -2.076 0.023 -1.638
C -0.139 -0.730 -0.473
O 1.180 -0.295 -0.154
C 1.292 0.844 0.682
C 2.370 1.698 0.116
N 2.282 2.299 -1.127
N 3.346 2.936 -1.313
O 4.152 2.764 -0.191
N 3.499 1.970 0.692
H -3.023 2.042 2.889
H -1.263 1.964 3.027
H -2.264 0.760 3.842
H -3.034 -0.106 1.624
H -2.036 1.096 0.810
H -1.857 -1.613 0.436
H 0.812 -2.074 1.820
H -0.594 -3.154 1.800
H -1.006 -2.241 -1.655
H 1.792 -1.313 -2.368
H 0.622 -2.090 -3.442
H 0.766 0.718 -3.010
H -0.688 -0.087 -3.593
H -0.608 1.308 -1.187
H 0.367 1.417 0.718
H 1.550 0.555 1.699

Harmonic vibrations (cm^-1): 25, 41, 46, 62, 78, 86, 111, 128, 139, 162, 191, 213, 233, 253, 278, 292, 332, 340, 359, 408, 419, 479, 493, 541, 580, 626, 665, 691, 700, 715, 745, 757, 803, 819, 832, 879, 900, 907, 933, 946, 966, 996, 1008, 1034, 1049, 1054, 1057, 1073, 1084, 1093, 1129, 1137, 1152, 1169, 1185, 1192, 1209, 1227, 1240, 1256, 1275, 1278, 1300, 1310, 1332, 1335, 1339, 1346, 1370, 1385, 1392, 1399, 1415, 1449, 1471, 1479, 1491, 1492, 1500, 1507, 1509, 1534, 1607, 3003, 3023, 3039, 3049, 3052, 3068, 3078, 3080, 3087, 3100, 3120, 3128, 3130, 3137, 3142, 3145
Zero-point energy: 732.2 kJ/mol
Entropy at 298.15 K (vibrations below 60 cm^-1 counted as 60): 575.0 J/(mol K)
Rotational constants (GHz): 0.426, 0.271, 0.230